# Calculated bond lengths and angles (isolated molecules, atoms numbered as in the SMILES, hydrogens last)

## C1N=NN[C@@H]1[C@@H]1CO1

bond	length (Å)
C1-N2	1.485
N2=N3	1.244
N3-N4	1.388
N4-C5	1.464
C5-C6	1.502
C6-C7	1.460
C7-O8	1.431
C5-C1	1.523
O8-C6	1.429
C1-H9	1.090
C1-H10	1.087
N4-H11	1.010
C5-H12	1.087
C6-H13	1.086
C7-H14	1.082
C7-H15	1.083

angle	value (degrees)
N2-C1-C5	103.6
C1-N2-N3	109.4
N2-N3-N4	112.1
N3-N4-C5	108.1
N4-C5-C6	111.6
N4-C5-C1	98.5
C6-C5-C1	112.9
C5-C6-C7	121.3
C5-C6-O8	114.9
C7-C6-O8	59.4
C6-C7-O8	59.3
C7-O8-C6	61.4

## N#CCOC(=O)CS

bond	length (Å)
N1#C2	1.155
C2-C3	1.462
C3-O4	1.427
O4-C5	1.354
C5=O6	1.200
C5-C7	1.501
C7-S8	1.814
C3-H9	1.088
C3-H10	1.088
C7-H11	1.086
C7-H12	1.085
S8-H13	1.337

angle	value (degrees)
N1-C2-C3	178.7
C2-C3-O4	107.2
C3-O4-C5	113.3
O4-C5-O6	123.1
O4-C5-C7	110.6
O6-C5-C7	126.3
C5-C7-S8	111.0

## CNc1[nH]c(/C=N\O)nc1NCC(=O)c1cccc(N)c1CCO

bond	length (Å)
C1-N2	1.468
N2-C3	1.398
C3:N4	1.381
N4:C5	1.351
C5-C6	1.445
C6=N7	1.289
N7-O8	1.371
C5:N9	1.332
N9:C10	1.364
C10-N11	1.396
N11-C12	1.448
C12-C13	1.525
C13=O14	1.221
C13-C15	1.485
C15:C16	1.398
C16:C17	1.387
C17:C18	1.385
C18:C19	1.397
C19-N20	1.398
C19:C21	1.404
C21-C22	1.505
C22-C23	1.532
C23-O24	1.407
C10:C3	1.376
C21:C15	1.405
C1-H25	1.088
C1-H26	1.093
C1-H27	1.088
N2-H28	1.009
N4-H29	1.005
C6-H30	1.082
O8-H31	0.982
N11-H32	1.011
C12-H33	1.093
C12-H34	1.084
C16-H35	1.080
C17-H36	1.080
C18-H37	1.083
N20-H38	1.007
N20-H39	1.005
C22-H40	1.093
C22-H41	1.089
C23-H42	1.093
C23-H43	1.095
O24-H44	0.967

angle	value (degrees)
C1-N2-C3	114.7
N2-C3-N4	121.2
N2-C3-C10	133.9
N4-C3-C10	104.8
C3-N4-C5	108.2
N4-C5-C6	124.0
N4-C5-N9	110.5
C6-C5-N9	125.5
C5-C6-N7	127.3
C6-N7-O8	116.9
C5-N9-C10	106.1
N9-C10-N11	121.4
N9-C10-C3	110.4
N11-C10-C3	128.1

## Cc1cnc(C=O)c(CCO)n1

bond	length (Å)
C1-C2	1.495
C2:C3	1.397
C3:N4	1.324
N4:C5	1.339
C5-C6	1.486
C6=O7	1.212
C5:C8	1.403
C8-C9	1.498
C9-C10	1.528
C10-O11	1.412
C8:N12	1.337
N12:C2	1.334
C1-H13	1.090
C1-H14	1.087
C1-H15	1.087
C3-H16	1.082
C6-H17	1.101
C9-H18	1.088
C9-H19	1.090
C10-H20	1.089
C10-H21	1.094
O11-H22	0.963

angle	value (degrees)
C1-C2-C3	121.8
C1-C2-N12	117.5
C3-C2-N12	120.6
C2-C3-N4	122.0
C3-N4-C5	117.1
N4-C5-C6	112.4
N4-C5-C8	121.9
C6-C5-C8	125.7
C5-C6-O7	126.3
C5-C8-C9	124.2
C5-C8-N12	120.0
C9-C8-N12	115.8
C8-C9-C10	111.4
C9-C10-O11	112.8

## COC[C@@]1(C(=O)c2[nH]ccc2SC)CC[C@H](C)CN1CO

bond	length (Å)
C1-O2	1.419
O2-C3	1.416
C3-C4	1.537
C4-C5	1.546
C5=O6	1.226
C5-C7	1.444
C7:N8	1.378
N8:C9	1.346
C9:C10	1.386
C10:C11	1.413
C11-S12	1.740
S12-C13	1.801
C4-C14	1.534
C14-C15	1.524
C15-C16	1.525
C16-C17	1.520
C16-C18	1.525
C18-N19	1.463
N19-C20	1.448
C20-O21	1.411
N19-C4	1.472
C11:C7	1.402
C1-H22	1.092
C1-H23	1.091
C1-H24	1.086
C3-H25	1.091
C3-H26	1.092
N8-H27	1.012
C9-H28	1.076
C10-H29	1.075
C13-H30	1.088
C13-H31	1.087
C13-H32	1.088
C14-H33	1.095
C14-H34	1.089
C15-H35	1.092
C15-H36	1.094
C16-H37	1.097
C17-H38	1.090
C17-H39	1.090
C17-H40	1.092
C18-H41	1.096
C18-H42	1.091
C20-H43	1.095
C20-H44	1.088
O21-H45	0.966

angle	value (degrees)
C1-O2-C3	114.4
O2-C3-C4	113.4
C3-C4-C5	105.7
C3-C4-C14	107.2
C3-C4-N19	111.9
C5-C4-C14	109.9
C5-C4-N19	110.1
C14-C4-N19	111.7
C4-C5-O6	119.0
C4-C5-C7	121.2
O6-C5-C7	119.6
C5-C7-N8	126.1
C5-C7-C11	126.6
N8-C7-C11	107.2